Enthalpies of isomers, computed (gas phase, 298.15 K)

C6H9NO (±0.8 kJ/mol)

isomer: ΔH relative to the lowest isomer listed (kJ/mol)
C[C@H]1C[C@@H](C#N)CO1: 1.9
C[C@H]1C[C@H](C#N)CO1: 0.0

C8H17NO3 (±2 kJ/mol)

COC(C[C@H]1CO1)(OC)N(C)C: 231.4
COC[C@H](O)CC(=O)CN(C)C: 111.7
COC(CC(C)=O)(OC)N(C)C: 111.1
COCCC(=O)C[C@H](O)N(C)C: 94.8
COCC[C@H](C)OC(=O)CCN: 16.6
CCCC(NC(C)=O)(OC)OC: 7.6
COC(CC(C)C)(OC)C(N)=O: 5.0
COC(CC(N)=O)(OC)C(C)C: 0.0

C7H11NO (±0.8 kJ/mol)

NC/C=C(\C=O)C1CC1: 6.6
NC/C=C(/C=O)C1CC1: 0.0

C11H15OP (±1 kJ/mol)

CP(C)/C=C\[C@H]1C[C@H]1c1ccco1: 4.3
CP(C)/C=C\[C@H]1C[C@@H]1c1ccco1: 2.7
CP(C)/C=C/[C@H]1C[C@H]1c1ccco1: 2.4
CP(C)/C=C/[C@H]1C[C@@H]1c1ccco1: 0.0

C8H11NO3 (±0.9 kJ/mol)

NC(=O)/C(=C/CC(=O)O)C1CC1: 13.2
NC(=O)/C(=C\CC(=O)O)C1CC1: 0.0

C6H11NO (±0.8 kJ/mol)

CN(C)C/C=C\C=O: 11.2
CN(C)C/C=C/C=O: 0.0